# Isomers (calculated, gas phase, 298.15 K, ±0.2 kcal/mol)

## C9H13NO2

isomer: enthalpy above the lowest of these (kcal/mol)
CC(C)[C@@H]1COC(=O)[C@@H]1CC#N: 0.6
CC(C)[C@@H]1COC(=O)[C@H]1CC#N: 0.0

## C8H14FOP

C=C[C@@H](OC/C=C\F)P(C)C: 0.3
C=C[C@@H](OC/C=C/F)P(C)C: 0.0

## C7H14O3S

C[C@@H]1COCC[C@@H]1S(C)(=O)=O: 0.8
C[C@@H]1COCC[C@H]1S(C)(=O)=O: 0.0

## C14H20ClNOS

CCO[C@@H]1CCC[C@@]1(Cl)Cc1c[nH]c2c1SCC2: 2.1
CCO[C@@H]1CCC[C@]1(Cl)Cc1c[nH]c2c1SCC2: 0.0